Calculated positions (Å), a molecule relaxed and distorted. Atoms in the order of the SMILES, hydrogens last

CCCC[C@H](Br)B(O)O

28.3 kcal/mol higher:
atom  x (Å)   y (Å)   z (Å)
C1    1.280   -0.470  -2.668
C2    1.386   -1.143  -1.302
C3    0.148   -0.826  -0.422
C4    -0.047  0.727   -0.089
C5    -1.224  0.921   0.888
Br6   -1.721  2.805   0.922
B7    -1.051  0.472   2.312
O8    0.254   0.105   2.708
O9    -1.944  0.580   3.262
H10   0.366   -0.925  -3.229
H11   2.182   -0.698  -3.235
H12   1.243   0.586   -2.688
H13   1.496   -2.114  -1.407
H14   2.311   -0.693  -0.783
H15   -0.733  -1.239  -0.876
H16   0.233   -1.380  0.536
H17   -0.282  1.233   -1.088
H18   0.861   1.147   0.272
H19   -2.108  0.410   0.367
H20   0.242   -0.174  3.698
H21   -2.685  0.972   2.985

Relaxed:
atom  x (Å)   y (Å)   z (Å)
C1    1.254   -0.509  -2.698
C2    1.364   -1.090  -1.295
C3    0.145   -0.814  -0.419
C4    -0.062  0.672   -0.137
C5    -1.221  0.884   0.819
Br6   -1.674  2.809   0.904
B7    -0.989  0.471   2.332
O8    0.245   0.043   2.704
O9    -1.972  0.515   3.274
H10   0.361   -0.882  -3.202
H11   2.117   -0.781  -3.304
H12   1.195   0.579   -2.681
H13   1.507   -2.170  -1.365
H14   2.254   -0.693  -0.800
H15   -0.748  -1.216  -0.909
H16   0.259   -1.345  0.526
H17   -0.263  1.205   -1.066
H18   0.846   1.095   0.295
H19   -2.130  0.438   0.415
H20   0.286   -0.144  3.645
H21   -2.776  0.934   2.964